# Effects of one substituent (computed, gas phase, 298.15 K, from a machine-learned potential, ±0.5 kcal/mol)

## Bond dissociation enthalpy

| substituent | molecule | product | bond dissociation enthalpy (kcal/mol) |
| --- | --- | --- | --- |
| cyano | N#CCC(C=O)Oc1ccccc1 | N#C[CH]C(C=O)Oc1ccccc1 + [H] | 94.3 |
| methyl | CCC(C=O)Oc1ccccc1 | C[CH]C(C=O)Oc1ccccc1 + [H] | 98.8 |
| ethyl | CCCC(C=O)Oc1ccccc1 | CC[CH]C(C=O)Oc1ccccc1 + [H] | 99.2 |
| tert-butyl | CC(C)(C)CC(C=O)Oc1ccccc1 | CC(C)(C)[CH]C(C=O)Oc1ccccc1 + [H] | 99.7 |
| isopropyl | CC(C)CC(C=O)Oc1ccccc1 | CC(C)[CH]C(C=O)Oc1ccccc1 + [H] | 99.8 |
| H | CC(C=O)Oc1ccccc1 | [CH2]C(C=O)Oc1ccccc1 + [H] | 102.5 |

## Deprotonation enthalpy

| substituent | molecule | product | deprotonation enthalpy (kcal/mol) |
| --- | --- | --- | --- |
| methylsulfonyl | CS(=O)(=O)CNC(=O)CBr | CS(=O)(=O)C[N-]C(=O)CBr | 335.1 |
| trifluoromethyl | O=C(CBr)NCC(F)(F)F | O=C(CBr)[N-]CC(F)(F)F | 341.9 |
| formyl | O=CCNC(=O)CBr | O=CC[N-]C(=O)CBr | 344.5 |
| hydroxy | O=C(CBr)NCO | O=C(CBr)[N-]CO | 346.1 |
| methylthio | CSCNC(=O)CBr | CSC[N-]C(=O)CBr | 346.5 |
| fluoro | O=C(CBr)NCF | O=C(CBr)[N-]CF | 347.1 |
| phenyl | O=C(CBr)NCc1ccccc1 | O=C(CBr)[N-]Cc1ccccc1 | 348.9 |
| trimethylsilyl | C[Si](C)(C)CNC(=O)CBr | C[Si](C)(C)C[N-]C(=O)CBr | 349.6 |
| amino | NCNC(=O)CBr | NC[N-]C(=O)CBr | 349.8 |
| isopropenyl | C=C(C)CNC(=O)CBr | C=C(C)C[N-]C(=O)CBr | 350.4 |
| tert-butyl | CC(C)(C)CNC(=O)CBr | CC(C)(C)C[N-]C(=O)CBr | 351.8 |
| isopropyl | CC(C)CNC(=O)CBr | CC(C)C[N-]C(=O)CBr | 353.0 |

## Proton affinity

| substituent | molecule | product | proton affinity (kcal/mol) |
| --- | --- | --- | --- |
| cyano | N#CC(O)C(=O)OCS | N#CC(O)C(=[OH+])OCS | 186.0 |
| nitro | O=C(OCS)C(O)[N+](=O)[O-] | O=[N+]([O-])C(O)C(=[OH+])OCS | 186.9 |
| hydroxy | O=C(OCS)C(O)O | OC(O)C(=[OH+])OCS | 194.4 |
| ethynyl | C#CC(O)C(=O)OCS | C#CC(O)C(=[OH+])OCS | 197.3 |
| methoxy | COC(O)C(=O)OCS | COC(O)C(=[OH+])OCS | 197.5 |
| vinyl | C=CC(O)C(=O)OCS | C=CC(O)C(=[OH+])OCS | 200.1 |
| acetyl | CC(=O)C(O)C(=O)OCS | CC(=O)C(O)C(=[OH+])OCS | 200.6 |
| ethyl | CCC(O)C(=O)OCS | CCC(O)C(=[OH+])OCS | 200.8 |
| acetoxy | CC(=O)OC(O)C(=O)OCS | CC(=O)OC(O)C(=[OH+])OCS | 201.0 |
| hydroxymethyl | O=C(OCS)C(O)CO | OCC(O)C(=[OH+])OCS | 201.9 |
| dimethylamino | CN(C)C(O)C(=O)OCS | CN(C)C(O)C(=[OH+])OCS | 204.3 |
| benzyl | O=C(OCS)C(O)Cc1ccccc1 | OC(Cc1ccccc1)C(=[OH+])OCS | 205.2 |